Calculated enthalpies of homolysis of NC(=O)c1cocc1-c1ccccc1 (gas phase, 298.15 K, from a machine-learned potential, ±0.6 kcal/mol)

| bond | radicals formed | enthalpy of homolysis (kcal/mol) |
| --- | --- | --- |
| C-C | NC(=O)c1[c]coc1 + [c]1ccccc1 | 124.4 |
| C-H | NC(=O)c1[c]occ1-c1ccccc1 + [H] | 121.1 |
| C-H | NC(=O)c1co[c]c1-c1ccccc1 + [H] | 120.2 |
| C-H | NC(=O)c1cocc1-c1[c]cccc1 + [H] | 113.4 |
| C-H | NC(=O)c1cocc1-c1cc[c]cc1 + [H] | 113.1 |
| C-H | NC(=O)c1cocc1-c1c[c]ccc1 + [H] | 112.8 |
| N-H | [NH]C(=O)c1cocc1-c1ccccc1 + [H] | 111.9 |
| C-C | N[C]=O + [c]1cocc1-c1ccccc1 | 107.6 |
| C-N | [NH2] + O=[C]c1cocc1-c1ccccc1 | 98.7 |